Computed bond strengths (gas phase, 298.15 K, machine-learned potential, ±0.02 eV)

COC(=O)N1CCC([N+](=O)[O-])C1

| bond | radicals formed | bond dissociation enthalpy (eV) |
| --- | --- | --- |
| C-N | COC(=O)N1C[CH]CC1 + O=[N+][O-] | 2.605 |
| C-O | [CH3] + [O]C(=O)N1CCC([N+](=O)[O-])C1 | 3.794 |
| C-H | COC(=O)N1[CH]C([N+](=O)[O-])CC1 + [H] | 3.892 |
| C-H | COC(=O)N1[CH]CC([N+](=O)[O-])C1 + [H] | 4.050 |
| C-H | COC(=O)N1CC[C]([N+](=O)[O-])C1 + [H] | 4.098 |
| C-N | CO[C]=O + O=[N+]([O-])C1CC[N]C1 | 4.124 |
| C-H | COC(=O)N1C[CH]C([N+](=O)[O-])C1 + [H] | 4.307 |
| C-H | [CH2]OC(=O)N1CCC([N+](=O)[O-])C1 + [H] | 4.308 |
| C-O | C[O] + O=[C]N1CCC([N+](=O)[O-])C1 | 4.332 |

COC(=O)N1CCC(c2ccccc2)C1

| bond | radicals formed | bond dissociation enthalpy (eV) |
| --- | --- | --- |
| C-H | COC(=O)N1CC[C](c2ccccc2)C1 + [H] | 3.722 |
| C-O | [CH3] + [O]C(=O)N1CCC(c2ccccc2)C1 | 3.734 |
| C-H | COC(=O)N1[CH]C(c2ccccc2)CC1 + [H] | 3.995 |
| C-H | COC(=O)N1[CH]CC(c2ccccc2)C1 + [H] | 4.006 |
| C-N | CO[C]=O + c1ccc(C2CC[N]C2)cc1 | 4.178 |
| C-H | [CH2]OC(=O)N1CCC(c2ccccc2)C1 + [H] | 4.290 |
| C-O | C[O] + O=[C]N1CCC(c2ccccc2)C1 | 4.296 |
| C-H | COC(=O)N1C[CH]C(c2ccccc2)C1 + [H] | 4.303 |
| C-C | COC(=O)N1C[CH]CC1 + [c]1ccccc1 | 4.405 |
| C-H | COC(=O)N1CCC(c2[c]cccc2)C1 + [H] | 4.856 |
| C-H | COC(=O)N1CCC(c2c[c]ccc2)C1 + [H] | 4.883 |
| C-H | COC(=O)N1CCC(c2cc[c]cc2)C1 + [H] | 4.901 |

COC(=O)N1CCCC1

| bond | radicals formed | bond dissociation enthalpy (eV) |
| --- | --- | --- |
| C-O | [CH3] + [O]C(=O)N1CCCC1 | 3.728 |
| C-H | COC(=O)N1[CH]CCC1 + [H] | 4.000 |
| C-N | CO[C]=O + C1CC[N]C1 | 4.173 |
| C-H | [CH2]OC(=O)N1CCCC1 + [H] | 4.289 |
| C-O | C[O] + O=[C]N1CCCC1 | 4.290 |
| C-H | COC(=O)N1C[CH]CC1 + [H] | 4.291 |

COC1CCN(C(C)(C)C)C1

| bond | radicals formed | bond dissociation enthalpy (eV) |
| --- | --- | --- |
| C-N | COC1CC[N]C1 + C[C](C)C | 3.272 |
| C-C | COC1CCN([C](C)C)C1 + [CH3] | 3.483 |
| C-O | [CH3] + CC(C)(C)N1CCC([O])C1 | 3.609 |
| C-O | C[O] + CC(C)(C)N1C[CH]CC1 | 3.677 |
| C-H | COC1[CH]N(C(C)(C)C)CC1 + [H] | 3.789 |
| C-H | COC1C[CH]N(C(C)(C)C)C1 + [H] | 3.917 |
| C-H | CO[C]1CCN(C(C)(C)C)C1 + [H] | 4.112 |
| C-H | [CH2]OC1CCN(C(C)(C)C)C1 + [H] | 4.142 |
| C-H | COC1[CH]CN(C(C)(C)C)C1 + [H] | 4.291 |
| C-H | [CH2]C(C)(C)N1CCC(OC)C1 + [H] | 4.424 |

COC1CCN(C(C)C)C1

| bond | radicals formed | bond dissociation enthalpy (eV) |
| --- | --- | --- |
| C-N | COC1CC[N]C1 + C[CH]C | 3.383 |
| C-C | C[CH]N1CCC(OC)C1 + [CH3] | 3.568 |
| C-O | [CH3] + CC(C)N1CCC([O])C1 | 3.615 |
| C-O | C[O] + CC(C)N1C[CH]CC1 | 3.667 |
| C-H | COC1[CH]N(C(C)C)CC1 + [H] | 3.871 |
| C-H | COC1C[CH]N(C(C)C)C1 + [H] | 3.964 |
| C-H | COC1CCN([C](C)C)C1 + [H] | 3.964 |
| C-H | CO[C]1CCN(C(C)C)C1 + [H] | 4.107 |
| C-H | [CH2]OC1CCN(C(C)C)C1 + [H] | 4.147 |
| C-H | COC1[CH]CN(C(C)C)C1 + [H] | 4.289 |
| C-H | [CH2]C(C)N1CCC(OC)C1 + [H] | 4.415 |

COC1CCN(C(F)(F)F)C1

| bond | radicals formed | bond dissociation enthalpy (eV) |
| --- | --- | --- |
| C-O | [CH3] + [O]C1CCN(C(F)(F)F)C1 | 3.658 |
| C-O | C[O] + FC(F)(F)N1C[CH]CC1 | 3.686 |
| C-H | COC1[CH]N(C(F)(F)F)CC1 + [H] | 4.019 |
| C-H | COC1C[CH]N(C(F)(F)F)C1 + [H] | 4.114 |
| C-H | CO[C]1CCN(C(F)(F)F)C1 + [H] | 4.136 |
| C-N | COC1CC[N]C1 + F[C](F)F | 4.152 |
| C-H | [CH2]OC1CCN(C(F)(F)F)C1 + [H] | 4.164 |
| C-H | COC1[CH]CN(C(F)(F)F)C1 + [H] | 4.332 |
| C-F | COC1CCN([C](F)F)C1 + [F] | 5.412 |

COC1CCN(C)C1

| bond | radicals formed | bond dissociation enthalpy (eV) |
| --- | --- | --- |
| C-N | COC1CC[N]C1 + [CH3] | 3.394 |
| C-O | [CH3] + CN1CCC([O])C1 | 3.575 |
| C-O | C[O] + CN1C[CH]CC1 | 3.678 |
| C-H | COC1[CH]N(C)CC1 + [H] | 3.872 |
| C-H | COC1C[CH]N(C)C1 + [H] | 3.962 |
| C-H | [CH2]N1CCC(OC)C1 + [H] | 4.017 |
| C-H | CO[C]1CCN(C)C1 + [H] | 4.127 |
| C-H | [CH2]OC1CCN(C)C1 + [H] | 4.155 |
| C-H | COC1[CH]CN(C)C1 + [H] | 4.303 |

COC1CCN(CO)C1

| bond | radicals formed | bond dissociation enthalpy (eV) |
| --- | --- | --- |
| C-O | [CH3] + [O]C1CCN(CO)C1 | 3.421 |
| C-N | COC1CC[N]C1 + [CH2]O | 3.467 |
| C-O | C[O] + OCN1C[CH]CC1 | 3.675 |
| C-H | COC1[CH]N(CO)CC1 + [H] | 3.846 |
| C-O | [CH2]N1CCC(OC)C1 + [OH] | 3.908 |
| C-H | COC1C[CH]N(CO)C1 + [H] | 3.982 |
| C-H | COC1CCN([CH]O)C1 + [H] | 4.073 |
| C-H | CO[C]1CCN(CO)C1 + [H] | 4.132 |
| C-H | [CH2]OC1CCN(CO)C1 + [H] | 4.164 |
| C-H | COC1[CH]CN(CO)C1 + [H] | 4.298 |
| O-H | COC1CCN(C[O])C1 + [H] | 4.561 |